Vibrations (calculated, isolated molecules, harmonic):

Sc1ccc2cc(Cc3ccccc3)oc2c1, C15H12OS

Harmonic vibrations (cm^-1): 20, 26, 48, 68, 89, 149, 164, 218, 271, 280, 329, 334, 370, 410, 429, 461, 481, 559, 609, 617, 619, 630, 692, 706, 712, 755, 779, 805, 831, 836, 852, 858, 860, 920, 932, 945, 950, 960, 978, 988, 1006, 1020, 1050, 1090, 1100, 1146, 1160, 1172, 1198, 1199, 1202, 1231, 1251, 1272, 1312, 1333, 1362, 1369, 1384, 1463, 1486, 1488, 1508, 1535, 1620, 1634, 1647, 1656, 1662, 2719, 3036, 3076, 3173, 3174, 3183, 3188, 3198, 3201, 3204, 3208, 3262
Zero-point energy: 6.120 eV
Entropy at 298.15 K (vibrations below 60 cm^-1 counted as 60): 504.1 J/(mol K)
Rotational constants (GHz): 1.620, 0.161, 0.155

c1cc2cc(C3CC3)oc2cc1C1CC1, C14H14O

Harmonic vibrations (cm^-1): 41, 60, 90, 109, 140, 178, 238, 262, 310, 328, 370, 436, 456, 476, 516, 606, 645, 667, 683, 729, 758, 792, 794, 796, 829, 829, 831, 833, 868, 896, 914, 918, 930, 960, 961, 983, 1050, 1056, 1059, 1071, 1074, 1086, 1127, 1133, 1139, 1152, 1171, 1206, 1210, 1216, 1229, 1237, 1299, 1309, 1343, 1360, 1396, 1406, 1470, 1473, 1475, 1508, 1512, 1540, 1628, 1658, 1673, 3144, 3148, 3151, 3155, 3167, 3176, 3191, 3196, 3197, 3230, 3241, 3244, 3254, 3256
Zero-point energy: 6.586 eV
Entropy at 298.15 K (vibrations below 60 cm^-1 counted as 60): 462.4 J/(mol K)
Rotational constants (GHz): 1.986, 0.281, 0.256

c1ccc(-c2ccc3ccoc3c2)cc1, C14H10O

Harmonic vibrations (cm^-1): 58, 71, 101, 197, 245, 276, 296, 368, 413, 424, 464, 525, 567, 594, 625, 634, 655, 710, 735, 747, 768, 782, 798, 837, 860, 875, 888, 898, 924, 936, 969, 990, 1005, 1016, 1034, 1056, 1059, 1101, 1139, 1155, 1173, 1196, 1202, 1240, 1290, 1302, 1332, 1334, 1358, 1388, 1458, 1485, 1513, 1546, 1572, 1619, 1633, 1652, 1669, 3178, 3181, 3186, 3191, 3198, 3202, 3207, 3209, 3261, 3287
Zero-point energy: 5.384 eV
Entropy at 298.15 K (vibrations below 60 cm^-1 counted as 60): 429.2 J/(mol K)
Rotational constants (GHz): 2.048, 0.314, 0.280

c1ccc(Cc2ccc3ccoc3c2)cc1, C15H12O

Harmonic vibrations (cm^-1): 14, 16, 51, 141, 200, 235, 243, 313, 335, 410, 422, 433, 464, 533, 566, 595, 605, 629, 666, 710, 742, 745, 772, 781, 803, 821, 844, 859, 874, 880, 904, 920, 943, 965, 969, 987, 1004, 1019, 1050, 1058, 1099, 1124, 1152, 1172, 1177, 1190, 1199, 1218, 1228, 1290, 1299, 1309, 1341, 1355, 1367, 1388, 1470, 1482, 1491, 1528, 1532, 1574, 1630, 1634, 1653, 1670, 3037, 3081, 3169, 3170, 3174, 3185, 3194, 3196, 3198, 3207, 3260, 3286
Zero-point energy: 6.153 eV
Entropy at 298.15 K (vibrations below 60 cm^-1 counted as 60): 456.2 J/(mol K)
Rotational constants (GHz): 1.564, 0.254, 0.251

Brc1cccc(Cc2ccccc2)c1, C13H11Br

Harmonic vibrations (cm^-1): 10, 15, 62, 155, 163, 199, 230, 291, 334, 367, 410, 437, 463, 509, 561, 627, 634, 680, 703, 712, 751, 787, 828, 859, 871, 896, 914, 927, 953, 988, 994, 1005, 1015, 1019, 1050, 1094, 1100, 1117, 1172, 1185, 1197, 1201, 1223, 1232, 1294, 1322, 1335, 1344, 1370, 1457, 1482, 1490, 1513, 1533, 1617, 1633, 1643, 1653, 3037, 3080, 3170, 3172, 3178, 3187, 3192, 3196, 3197, 3208, 3216
Zero-point energy: 5.422 eV
Entropy at 298.15 K (vibrations below 60 cm^-1 counted as 60): 459.5 J/(mol K)
Rotational constants (GHz): 1.382, 0.202, 0.194